Conformers, calculated (gas phase, atoms numbered as in the SMILES, hydrogens last, ±0.004 eV):

O/N=C/c1nnoc1C#C[C@@H]1NCCS1

conformer: shape | relative energy (eV)
1: H16-O1-N2-C3 180°; N2-C3-C4-N5 -178° | 0.000
2: H16-O1-N2-C3 179°; N2-C3-C4-N5 180° | 0.002
3: H16-O1-N2-C3 180°; N2-C3-C4-N5 180° | 0.005
4: H16-O1-N2-C3 -180°; N2-C3-C4-N5 179° | 0.005
5: H16-O1-N2-C3 -180°; N2-C3-C4-N5 0° | 0.043

O/N=C\c1nnoc1C#C[C@@H]1NCCS1

1: H16-O1-N2-C3 177°; N2-C3-C4-N5 165° | 0.000
2: H16-O1-N2-C3 178°; N2-C3-C4-N5 162° | 0.001
3: H16-O1-N2-C3 -180°; N2-C3-C4-N5 -165° | 0.002
4: H16-O1-N2-C3 180°; N2-C3-C4-N5 -159° | 0.043
5: H16-O1-N2-C3 177°; N2-C3-C4-N5 -155° | 0.045

COC(=O)c1ccc2cc[nH]c2c1

1: C1-O2-C3-O4 0°; O2-C3-C5-C6 1° | 0.000
2: C1-O2-C3-O4 0°; O2-C3-C5-C6 -180° | 0.009